**Isomers (computed, isolated molecules, 298.15 K, machine-learned potential, ±1.3 kJ/mol)**

C10H12N6O2

isomer: relative enthalpy (kJ/mol)
C[C@@H](NC(=O)N[C@@H]1Cc2nc[nH]c21)c1cnno1: 0.0
C[C@@H](NC(=O)N[C@H]1Cc2nc[nH]c21)c1cnno1: 2.3

C20H32O2SSi

C[Si](C)(C)C#C[C@@]12CSCCC[C@@H]1[C@@H](O)[C@H](/C=C/[C@@H]1CCCO1)C2: 0.0
C[Si](C)(C)C#C[C@@]12CSCCC[C@@H]1[C@@H](O)[C@H](/C=C\[C@H]1CCCO1)C2: 1.8
C[Si](C)(C)C#C[C@@]12CSCCC[C@@H]1[C@@H](O)[C@H](/C=C/[C@H]1CCCO1)C2: 2.7
C[Si](C)(C)C#C[C@@]12CSCCC[C@@H]1[C@H](O)[C@@H](/C=C/[C@@H]1CCCO1)C2: 10.3